Calculated enthalpies of isomers of C9H14F2O2 (gas phase, 298.15 K, ±1 kJ/mol)

| isomer | ΔH relative to the lowest isomer listed (kJ/mol) |
| --- | --- |
| COC(=O)[C@H]1CC[C@H](C(F)F)CC1 | 0 |
| COC(=O)[C@H]1CC[C@@H](C(F)F)CC1 | 1 |